**Computed geometry (gas phase, Å, at the energy minimum)**

16
C5H8O3
O 0.1455 2.0996 0.0183
C -0.4827 1.2408 -0.5369
H -1.6513 2.4631 -1.3357
C 0.1471 -0.4581 1.9999
O 1.2969 -1.3102 -2.0542
C 0.7708 -0.6198 0.6214
C 0.2958 -0.6680 -1.8731
H -1.1572 -0.7380 -0.3671
H 0.8524 -0.7445 2.7776
H -0.3456 -0.3567 -2.7135
H 1.6653 -0.0045 0.5346
H -0.1458 0.5748 2.1805
C -0.1874 -0.2418 -0.4920
H -0.7367 -1.0888 2.1042
H 1.0815 -1.6508 0.4597
O -1.5487 1.5028 -1.3238

Structure: CC[C@H](C=O)C(=O)O